Computed forces (±0.009 eV/Å), one bond to hydrogen stretched or pressed. Atoms in the order of the SMILES, hydrogens last

molecule	bond	relaxed length (Å)	length (Å)	force on H, away from its neighbour (eV/Å)	energy above the relaxed shape (eV)
N#CC[C@@H]1C(=O)NC(=O)[C@@H]1Br	N7–H15	1.009	1.310	-5.688	1.166